## Electron affinities of radicals (computed, gas phase, 298.15 K, ±2 kJ/mol)

| radical | anion | electron affinity (kJ/mol) |
| --- | --- | --- |
| CC(=O)[CH]NC(=O)C(CBr)C(=O)O | CC(=O)[CH-]NC(=O)C(CBr)C(=O)O | 247 |
| [CH2]C(=O)CNC(=O)C(CBr)C(=O)O | [CH2-]C(=O)CNC(=O)C(CBr)C(=O)O | 285 |
| CC(=O)C[N]C(=O)C(CBr)C(=O)O | CC(=O)C[N-]C(=O)C(CBr)C(=O)O | 413 |
| CC(=O)CNC(=O)C(CBr)C([O])=O | CC(=O)CNC(=O)C(CBr)C(=O)[O-] | 437 |